**Computed conformers (isolated molecules, atoms numbered as in the SMILES, hydrogens last, ±0.1 kcal/mol)**

C=C(C)C/C(=N\C)OC:

conformer: shape, relative energy (kcal/mol)
1: C1-C2-C4-C5 -1°; C2-C4-C5-N6 79°; C4-C5-O8-C9 178°, 0.00
2: C1-C2-C4-C5 -120°; C2-C4-C5-N6 78°; C4-C5-O8-C9 177°, 0.06
3: C1-C2-C4-C5 -120°; C2-C4-C5-N6 82°; C4-C5-O8-C9 178°, 0.14
4: C1-C2-C4-C5 119°; C2-C4-C5-N6 107°; C4-C5-O8-C9 178°, 0.81

O=C(CF)C(=O)CBr:

1: O1-C2-C3-F4 0°; O1-C2-C5-O6 -160°; C2-C5-C7-Br8 77°, 0.00
2: O1-C2-C3-F4 0°; O1-C2-C5-O6 -180°; C2-C5-C7-Br8 -179°, 0.84
3: O1-C2-C3-F4 143°; O1-C2-C5-O6 137°; C2-C5-C7-Br8 -70°, 1.12

12
O=C(CF)C(=O)CBr conformer 1, 0.00 kcal/mol
O 1.5638 0.5088 0.5913
C 0.7487 -0.2059 0.0685
C 1.0878 -1.3875 -0.8072
F 2.4419 -1.5179 -0.9210
C -0.7499 0.0117 0.3046
O -1.5284 -0.8864 0.0850
C -1.1571 1.3603 0.8229
Br -1.0826 2.5608 -0.7027
H 0.6619 -2.2956 -0.3812
H 0.6490 -1.2346 -1.7951
H -2.1788 1.3406 1.1806
H -0.4562 1.7456 1.5542

12
O=C(CF)C(=O)CBr conformer 2, 0.84 kcal/mol
O -0.3621 1.3519 1.0694
C -0.2081 0.1998 0.7542
C -0.3842 -0.9687 1.6949
F -0.7346 -0.5200 2.9362
C 0.1896 -0.1823 -0.6765
O 0.3339 -1.3452 -0.9587
C 0.3625 0.9865 -1.6112
Br 0.8412 0.4410 -3.3856
H 0.5467 -1.5333 1.7554
H -1.1591 -1.6326 1.3101
H -0.5624 1.5556 -1.6591
H 1.1366 1.6473 -1.2292

12
O=C(CF)C(=O)CBr conformer 3, 1.12 kcal/mol
O -1.3897 1.0324 -0.5433
C -0.7011 0.0480 -0.4252
C -0.7661 -1.1170 -1.3854
F 0.4963 -1.6321 -1.5736
C 0.1777 -0.1150 0.8176
O 0.2358 -1.1897 1.3621
C 0.8407 1.1272 1.3380
Br 2.1997 1.6184 0.0420
H -1.1617 -0.7661 -2.3353
H -1.4059 -1.8964 -0.9708
H 1.3283 0.9315 2.2846
H 0.1459 1.9586 1.3893

CC(=O)Nc1nc(O)c[nH]1:

1: C1-C2-N4-C5 179°; C2-N4-C5-N6 180°; N6-C7-O8-H15 0°; hydrogen bond N10-H···O3 2.05 Å, 0.00
2: C1-C2-N4-C5 180°; C2-N4-C5-N6 -180°; N6-C7-O8-H15 -180°; hydrogen bond N10-H···O3 2.05 Å, 2.87
3: C1-C2-N4-C5 1°; C2-N4-C5-N6 -1°; N6-C7-O8-H15 -1°, 7.87

17
CC(=O)Nc1nc(O)c[nH]1 conformer 1, 0.00 kcal/mol
C -2.5762 -1.2927 1.4210
C -1.4392 -1.0854 0.4580
O -1.2140 -1.8606 -0.4579
N -0.6756 0.0233 0.6753
C 0.4238 0.3907 -0.0887
N 1.1324 1.4719 0.1533
C 2.1030 1.4492 -0.8099
O 3.0351 2.4236 -0.8781
C 1.9840 0.3645 -1.6283
N 0.8751 -0.3149 -1.1353
H -2.4471 -2.2612 1.8983
H -2.6409 -0.5201 2.1831
H -3.5043 -1.3218 0.8551
H -0.8864 0.6421 1.4378
H 2.8430 3.0329 -0.1606
H 2.5494 0.0241 -2.4725
H 0.4379 -1.1656 -1.4506

17
CC(=O)Nc1nc(O)c[nH]1 conformer 2, 2.87 kcal/mol
C -2.9282 1.2701 0.6893
C -1.7203 0.7832 -0.0638
O -1.6455 0.8409 -1.2815
N -0.7152 0.2734 0.7026
C 0.4809 -0.2312 0.2112
N 1.4190 -0.7160 0.9919
C 2.4004 -1.0955 0.1246
O 3.5242 -1.6449 0.6412
C 2.0577 -0.8414 -1.1754
N 0.7917 -0.2731 -1.0934
H -3.7978 0.7219 0.3349
H -2.8386 1.1489 1.7659
H -3.0787 2.3212 0.4550
H -0.8060 0.2378 1.7025
H 4.1203 -1.8568 -0.0792
H 2.5613 -0.9992 -2.1096
H 0.1750 0.0608 -1.8163

17
CC(=O)Nc1nc(O)c[nH]1 conformer 3, 7.87 kcal/mol
C 1.9878 -1.0130 -1.0526
C 0.7022 -1.1836 -1.8008
O 0.6159 -1.7652 -2.8624
N -0.4555 -0.6508 -1.2528
C -0.6473 0.0703 -0.0892
N 0.2569 0.4036 0.8025
C -0.4388 1.1073 1.7519
O 0.1913 1.6105 2.8323
C -1.7595 1.2075 1.4496
N -1.8776 0.5220 0.2381
H 2.7685 -1.4956 -1.6296
H 1.9117 -1.4510 -0.0602
H 2.2064 0.0422 -0.9074
H -1.2614 -0.8146 -1.8338
H 1.1138 1.3536 2.7543
H -2.5912 1.6688 1.9432
H -2.7233 0.3879 -0.2830

COC(=O)CCCc1nnn(P(C)C)n1:

1: C1-O2-C3-O4 -6°; O2-C3-C5-C6 -57°; C3-C5-C6-C7 -79°; C5-C6-C7-C8 52°; C6-C7-C8-N9 63°, 0.00
2: C1-O2-C3-O4 -1°; O2-C3-C5-C6 168°; C3-C5-C6-C7 -66°; C5-C6-C7-C8 -59°; C6-C7-C8-N9 -71°, 0.07
3: C1-O2-C3-O4 -2°; O2-C3-C5-C6 -160°; C3-C5-C6-C7 80°; C5-C6-C7-C8 -70°; C6-C7-C8-N9 -91°, 0.53
4: C1-O2-C3-O4 -2°; O2-C3-C5-C6 -152°; C3-C5-C6-C7 56°; C5-C6-C7-C8 46°; C6-C7-C8-N9 73°, 0.69
5: C1-O2-C3-O4 1°; O2-C3-C5-C6 170°; C3-C5-C6-C7 -67°; C5-C6-C7-C8 -64°; C6-C7-C8-N9 82°, 0.91